**Calculated proton affinities (gas phase, 298.15 K, machine-learned potential, ±0.02 eV)**

Cc1cccc(C(C)(C)C)c1O

ion formed                 atom  proton affinity (eV)
Cc1cccc(C(C)(C)C)c1[OH2+]  O     8.085

C#CCCC(=O)Oc1ccccc1

ion formed               atom  proton affinity (eV)
C#CCCC(=[OH+])Oc1ccccc1  O     8.876